Conformers, calculated (isolated molecules, atoms numbered as in the SMILES, hydrogens last, from a machine-learned potential, ±0.4 kJ/mol):

CC(C)(C)[N@@]1C[C@@H]1CC#N:

| conformer | shape | ΔE (kJ/mol) |
| --- | --- | --- |
| 1 | C1-C2-N5-C6 -163°; C6-C7-C8-C9 -152° | 0.0 |
| 2 | C1-C2-N5-C6 79°; C6-C7-C8-C9 87° | 1.5 |

CC(C)(C)[N@@]1C[C@H]1CC#N:

| conformer | shape | ΔE (kJ/mol) |
| --- | --- | --- |
| 1 | C1-C2-N5-C6 -167°; C6-C7-C8-C9 147° | 0.0 |
| 2 | C1-C2-N5-C6 -159°; C6-C7-C8-C9 -98° | 3.2 |